Calculated bond dissociation enthalpies of C=CC=Nc1cccs1 (isolated molecules, 298.15 K, ±2 kJ/mol)

bond  radicals formed                         bond dissociation enthalpy (kJ/mol)
C-H   C=CC=Nc1cc[c]s1 + [H] (hydrogen atom)   492
C-H   C=CC=Nc1[c]ccs1 + [H] (hydrogen atom)   482
C-H   C=CC=Nc1c[c]cs1 + [H] (hydrogen atom)   481
C-H   [CH]=CC=Nc1cccs1 + [H] (hydrogen atom)  464
C-C   [CH]=C (vinyl radical) + [CH]=Nc1cccs1  437
C-H   C=[C]C=Nc1cccs1 + [H] (hydrogen atom)   418
C-H   C=C[C]=Nc1cccs1 + [H] (hydrogen atom)   415
C-N   C=CC=[N] + [c]1cccs1                    401